Calculated enthalpies of isomers (gas phase, 298.15 K)

C13H24BN3O3S (±1.3 kJ/mol)

{"isomer": "C=C[C@@H]1C[C@@H]([C@H](O)[C@@H]2C[C@H]3[C@H](CS[C@@H]3B(O)O)N2)NCN1", "relative_enthalpy_kj_per_mol": 0}
{"isomer": "C=C[C@@H]1C[C@@H]([C@@H](O)[C@@H]2C[C@@H]3[C@@H](CS[C@H]3B(O)O)N2)NCN1", "relative_enthalpy_kj_per_mol": 12}
{"isomer": "C=C[C@@H]1C[C@@H]([C@H](O)[C@@H]2C[C@@H]3[C@H](CS[C@H]3B(O)O)N2)NCN1", "relative_enthalpy_kj_per_mol": 21}
{"isomer": "C=C[C@@H]1C[C@@H]([C@@H](O)[C@@H]2C[C@@H]3[C@@H](B(O)O)SC[C@H]3N2)NCN1", "relative_enthalpy_kj_per_mol": 24}

C6H11BO4 (±2 kJ/mol)

{"isomer": "CC(=O)C/C=C/[C@@H](O)B(O)O", "relative_enthalpy_kj_per_mol": 0}
{"isomer": "O=C[C@@H](/C=C/CCO)B(O)O", "relative_enthalpy_kj_per_mol": 23}
{"isomer": "O=C[C@@H](/C=C\\B(O)O)CCO", "relative_enthalpy_kj_per_mol": 26}

C4H7F3O (±1.5 kJ/mol)

{"isomer": "C[C@@H](O)CC(F)(F)F", "relative_enthalpy_kj_per_mol": 0}
{"isomer": "CC[C@@H](O)C(F)(F)F", "relative_enthalpy_kj_per_mol": 10}
{"isomer": "CCCOC(F)(F)F", "relative_enthalpy_kj_per_mol": 12}
{"isomer": "OCCCC(F)(F)F", "relative_enthalpy_kj_per_mol": 13}

C10H19NS (±0.9 kJ/mol)

{"isomer": "C1CS[C@@H]2CCCNCC[C@@H]2C1", "relative_enthalpy_kj_per_mol": 0}
{"isomer": "C1CS[C@@H]2CCCNCC[C@H]2C1", "relative_enthalpy_kj_per_mol": 9}

C5H9ClO2 (±0.8 kJ/mol)

{"isomer": "O[C@@H](CCl)C[C@H]1CO1", "relative_enthalpy_kj_per_mol": 0}
{"isomer": "O[C@@H](CCl)C[C@@H]1CO1", "relative_enthalpy_kj_per_mol": 1}

C10H14N4 (±3 kJ/mol)

{"isomer": "CN(C)c1nc2ccc(CN)cc2[nH]1", "relative_enthalpy_kj_per_mol": 0}
{"isomer": "c1ncc2c(n1)N[C@@H]1NCCCC[C@H]21", "relative_enthalpy_kj_per_mol": 5}
{"isomer": "CN(C)c1ccc2nc(CN)[nH]c2c1", "relative_enthalpy_kj_per_mol": 11}
{"isomer": "c1nnc2c(n1)CN[C@@H]1CCCC[C@@H]21", "relative_enthalpy_kj_per_mol": 90}

C13H13N5O2S4 (±1.4 kJ/mol)

{"isomer": "N#Cc1csc(C#C[C@@]2(S[C@H](C#N)S(N)(=O)=O)CC[C@H](S)NC2)n1", "relative_enthalpy_kj_per_mol": 0}
{"isomer": "N#Cc1csc(C#C[C@@]2(S[C@@H](C#N)S(N)(=O)=O)CC[C@H](S)NC2)n1", "relative_enthalpy_kj_per_mol": 5}
{"isomer": "N#Cc1csc(C#C[C@@]2(S[C@H](C#N)S(N)(=O)=O)CC[C@@H](S)NC2)n1", "relative_enthalpy_kj_per_mol": 8}
{"isomer": "N#Cc1csc(C#C[C@@]2(S[C@@H](C#N)S(N)(=O)=O)CC[C@@H](S)NC2)n1", "relative_enthalpy_kj_per_mol": 8}

C18H25N2P (±1.3 kJ/mol)

{"isomer": "C[P@@](CC#Cc1ccccc1)[C@@H]1CNC[C@@H]2CCCN[C@H]21", "relative_enthalpy_kj_per_mol": 0}
{"isomer": "C[P@@](CC#Cc1ccccc1)[C@@H]1CNC[C@H]2CCCN[C@@H]21", "relative_enthalpy_kj_per_mol": 0}
{"isomer": "C[P@@](CC#Cc1ccccc1)[C@H]1CNC[C@@H]2CCCN[C@@H]21", "relative_enthalpy_kj_per_mol": 20}
{"isomer": "C[P@@](CC#Cc1ccccc1)[C@@H]1CNC[C@@H]2CCCN[C@@H]21", "relative_enthalpy_kj_per_mol": 20}